Conformers of C#CCC[C@H](O)CC(=O)O (computed, gas phase, atoms numbered as in the SMILES, hydrogens last, machine-learned potential, ±0.004 eV)

| conformer | shape | energy above the lowest (eV) |
| --- | --- | --- |
| 1 | C2-C3-C4-C5 -65°; C3-C4-C5-O6 -63°; C4-C5-O6-H17 175°; C4-C5-C7-C8 180°; C5-C7-C8-O9 -10°; hydrogen bond O6-H···O9 2.10 Å | 0.000 |
| 2 | C2-C3-C4-C5 -179°; C3-C4-C5-O6 -60°; C4-C5-O6-H17 177°; C4-C5-C7-C8 -180°; C5-C7-C8-O9 -10°; hydrogen bond O6-H···O9 2.09 Å | 0.018 |
| 3 | C2-C3-C4-C5 82°; C3-C4-C5-O6 59°; C4-C5-O6-H17 176°; C4-C5-C7-C8 -177°; C5-C7-C8-O9 -15°; hydrogen bond O6-H···O9 2.07 Å | 0.054 |
| 4 | C2-C3-C4-C5 180°; C3-C4-C5-O6 -59°; C4-C5-O6-H17 -71°; C4-C5-C7-C8 66°; C5-C7-C8-O9 23°; hydrogen bond O6-H···O9 2.04 Å | 0.067 |
| 5 | C2-C3-C4-C5 55°; C3-C4-C5-O6 -179°; C4-C5-O6-H17 -68°; C4-C5-C7-C8 61°; C5-C7-C8-O9 23°; hydrogen bond O6-H···O9 2.11 Å | 0.079 |